Bonds broken and formed (computed, isolated molecules, 298.15 K, bond dissociation enthalpies in kJ/mol, machine-learned potential, ±2 kJ/mol):

COCC=CCc1ccccc1 + S (hydrogen sulfide) -> CS (methanethiol) + OCC=CCc1ccccc1; broken C-O in COCC=CCc1ccccc1 349, S-H in S (hydrogen sulfide) 380; formed C-S in CS (methanethiol) 311, O-H in OCC=CCc1ccccc1 440; ΔH 729 - 751 = -22 kJ/mol

CC(=O)Oc1ccc(C(C)C)o1 + S (hydrogen sulfide) -> CS (methanethiol) + CCc1ccc(OC(C)=O)o1; broken C-C in CC(=O)Oc1ccc(C(C)C)o1 308, S-H in S (hydrogen sulfide) 380; formed C-S in CS (methanethiol) 311, C-H in CCc1ccc(OC(C)=O)o1 351; ΔH 688 - 662 = 26 kJ/mol